## Geometry and vibrations (calculated, gas phase, Å, at the energy minimum)

### C#C[C@@H](NC(=O)c1ccccc1)C(=O)O, C11H9NO3

Harmonic vibrations (cm^-1): 38, 43, 80, 85, 119, 152, 174, 211, 256, 309, 326, 384, 410, 412, 464, 483, 490, 547, 624, 646, 661, 684, 689, 701, 723, 766, 812, 845, 863, 889, 923, 950, 997, 1016, 1018, 1047, 1056, 1093, 1106, 1174, 1178, 1202, 1223, 1280, 1330, 1347, 1354, 1364, 1457, 1482, 1524, 1557, 1628, 1652, 1688, 1847, 2194, 3049, 3180, 3191, 3202, 3210, 3217, 3402, 3463, 3651
Zero-point energy: 473 kJ/mol
Entropy at 298.15 K (vibrations below 60 cm^-1 counted as 60): 482.2 J/(mol K)
Rotational constants (GHz): 1.275, 0.326, 0.275

24
C#C[C@@H](NC(=O)c1ccccc1)C(=O)O C11H9NO3
H 0.8806 -0.7010 4.4782
H -1.0387 -0.0101 -1.0022
C -1.4146 1.0897 -4.0598
C -0.8628 0.3733 3.8315
H -2.4772 1.4403 2.9008
C -0.5559 0.5990 -3.3751
C -1.5467 0.9133 2.7479
H -1.5517 1.2381 0.6343
C -1.0276 0.7855 1.4655
C 0.3475 -0.2852 3.6357
H -2.1646 1.5103 -4.6830
C 0.4556 0.0101 -2.5079
H 1.8161 -0.9043 2.1832
C 0.8788 -1.3974 -2.9932
C 0.7923 -0.0438 -0.0787
H -1.2692 0.4714 4.8280
H 1.3560 0.6301 -2.5068
H 2.1238 -1.3248 -1.5499
O 0.3753 -1.9498 -3.9268
C 0.1814 0.1188 1.2671
N -0.0437 -0.0187 -1.1379
O 2.0045 -0.2066 -0.2294
C 0.8734 -0.4066 2.3572
O 1.8676 -1.9315 -2.2788

### C[Si](C)(C)[C@@](N)(C#N)CBr, C6H13BrN2Si

Harmonic vibrations (cm^-1): 43, 80, 96, 107, 147, 155, 161, 167, 180, 184, 202, 217, 242, 269, 316, 319, 380, 468, 580, 618, 646, 688, 689, 707, 709, 769, 773, 845, 861, 873, 873, 884, 951, 1046, 1172, 1230, 1263, 1290, 1294, 1301, 1313, 1457, 1462, 1463, 1464, 1470, 1472, 1480, 1657, 2260, 3030, 3030, 3032, 3106, 3110, 3112, 3113, 3118, 3120, 3125, 3182, 3477, 3575
Zero-point energy: 481 kJ/mol
Entropy at 298.15 K (vibrations below 60 cm^-1 counted as 60): 502.0 J/(mol K)
Rotational constants (GHz): 1.335, 0.455, 0.419

23
C[Si](C)(C)[C@@](N)(C#N)CBr C6H13BrN2Si
H 1.0893 2.0934 1.1941
H -2.6958 0.3484 0.2429
H 1.7962 -0.2525 1.6441
H 2.3851 -0.6938 0.0127
H 0.3113 1.9692 -2.2932
N -0.5778 -1.4022 1.5016
N -0.0084 -2.7000 -1.6707
H -2.3036 -0.3188 -1.3512
C -2.1123 0.5071 -0.6646
H -0.4092 1.5895 1.9859
C 0.6716 1.0432 -1.8424
Si -0.2942 0.6666 -0.2961
H -1.5355 -1.5278 1.2010
Br 2.3956 -2.6506 1.5284
C 0.1591 -2.0090 -0.7559
H 0.5619 0.2471 -2.5793
C 0.0238 1.9198 1.0418
C 1.7151 -0.9582 0.8242
C 0.2754 -1.0603 0.3642
H -0.2726 -2.2808 1.9074
H -2.4801 1.4209 -1.1334
H -0.4298 2.8757 0.7748
H 1.7348 1.1730 -1.6362